Relaxed molecules, calculated positions (Å). Atoms in the order of the SMILES, hydrogens last

C=CCCP(C)(C)=O

21
C=CCCP(C)(C)=O
C -3.196 -0.150 1.689
C -1.958 0.328 1.798
C -0.748 -0.310 1.194
C -0.050 0.623 0.199
P 1.495 -0.083 -0.423
C 2.165 1.178 -1.519
C 0.997 -1.423 -1.522
O 2.420 -0.506 0.647
H -4.037 0.352 2.146
H -3.398 -1.064 1.145
H -1.790 1.247 2.351
H -1.041 -1.238 0.698
H -0.031 -0.574 1.973
H -0.711 0.867 -0.636
H 0.214 1.562 0.693
H 3.049 0.782 -2.016
H 2.460 2.039 -0.922
H 1.437 1.488 -2.268
H 1.889 -1.831 -1.997
H 0.528 -2.212 -0.938
H 0.306 -1.077 -2.289

Double bonds: C1=C2, P5=O8

Angles: C1–C2–C3 124°, C2–C3–C4 112°, C3–C4–P5 112°, C4–P5–C6 105°, C4–P5–C7 105°, C4–P5–O8 113°, C6–P5–C7 105°, C6–P5–O8 114°, C7–P5–O8 114°

CC/C=C/[C@@H]1C[C@H]1c1ccc(F)cc1

29
CC/C=C/[C@@H]1C[C@H]1c1ccc(F)cc1
C 1.470 -4.505 -0.603
C 0.146 -3.969 -1.142
C 0.184 -2.487 -1.348
C -0.595 -1.617 -0.701
C -0.542 -0.145 -0.837
C 0.661 0.562 -1.372
C 0.344 0.658 0.100
C -0.138 1.917 0.713
C -0.905 2.846 0.004
C -1.360 4.013 0.605
C -1.038 4.246 1.930
F -1.476 5.374 2.516
C -0.280 3.357 2.666
C 0.165 2.194 2.047
H 1.436 -5.587 -0.481
H 1.698 -4.059 0.364
H 2.289 -4.269 -1.282
H -0.078 -4.462 -2.091
H -0.665 -4.217 -0.455
H 0.914 -2.117 -2.062
H -1.329 -2.000 0.001
H -1.495 0.331 -1.038
H 0.506 1.449 -1.968
H 1.520 -0.029 -1.652
H 0.971 0.057 0.744
H -1.156 2.664 -1.032
H -1.954 4.734 0.063
H -0.048 3.574 3.698
H 0.758 1.488 2.613

Double bond: C3=C4
Aromatic bonds: C8:C9, C8:C14, C9:C10, C10:C11, C11:C13, C13:C14

Angles: C1–C2–C3 112°, C2–C3–C4 124°, C3–C4–C5 126°, C4–C5–C6 122°, C4–C5–C7 119°, C6–C5–C7 60°, C5–C6–C7 61°, C5–C7–C6 59°, C5–C7–C8 121°, C6–C7–C8 122°, C7–C8–C9 122°, C7–C8–C14 120°, C9–C8–C14 118°, C8–C9–C10 121°, C9–C10–C11 119°, C10–C11–F12 119°, C10–C11–C13 122°, F12–C11–C13 119°, C11–C13–C14 118°, C8–C14–C13 121°

CC(C)(C)COC(=O)OCC(=O)O

27
CC(C)(C)COC(=O)OCC(=O)O
C 0.506 0.738 2.715
C 0.706 1.457 1.384
C 2.130 1.246 0.880
C 0.434 2.949 1.558
C -0.292 0.944 0.361
O -0.063 -0.465 0.165
C -0.888 -1.032 -0.700
O -1.787 -0.502 -1.294
O -0.563 -2.333 -0.791
C -1.313 -3.029 -1.762
C -0.881 -2.648 -3.160
O 0.035 -1.928 -3.436
O -1.663 -3.261 -4.067
H -0.511 0.879 3.085
H 0.688 -0.331 2.612
H 1.195 1.131 3.463
H 2.287 1.753 -0.073
H 2.343 0.187 0.741
H 2.846 1.647 1.598
H -0.583 3.128 1.912
H 0.566 3.486 0.617
H 1.124 3.373 2.287
H -0.172 1.449 -0.598
H -1.317 1.088 0.702
H -1.110 -4.085 -1.606
H -2.379 -2.843 -1.657
H -1.339 -2.996 -4.937

Double bonds: C7=O8, C11=O12

Angles: C1–C2–C3 110°, C1–C2–C4 110°, C1–C2–C5 110°, C3–C2–C4 110°, C3–C2–C5 110°, C4–C2–C5 107°, C2–C5–O6 109°, C5–O6–C7 114°, O6–C7–O8 127°, O6–C7–O9 108°, O8–C7–O9 125°, C7–O9–C10 113°, O9–C10–C11 111°, C10–C11–O12 126°, C10–C11–O13 110°, O12–C11–O13 124°